# Binding of pairs of molecules (calculated, isolated molecules, best geometry found, against the relaxed molecules far apart, machine-learned potential, ±0.1 kcal/mol)

pair                       energy gained on contact (kcal/mol)
C=C(C)/C=C/S with c1ccoc1  4.5
N#CN1CC1 with COC          5.8